Computed enthalpies of homolysis (isolated molecules, 298.15 K, ±0.4 kcal/mol):

CN(C)CCCF:

{"bond": "C-N", "radicals_formed": "[CH3] + C[N]CCCF", "enthalpy_of_homolysis_kcal_per_mol": 77.4}
{"bond": "C-N", "radicals_formed": "C[N]C + [CH2]CCF", "enthalpy_of_homolysis_kcal_per_mol": 79.6}
{"bond": "C-C", "radicals_formed": "[CH2]N(C)C + [CH2]CF", "enthalpy_of_homolysis_kcal_per_mol": 82.2}
{"bond": "C-C", "radicals_formed": "[CH2]CN(C)C + [CH2]F", "enthalpy_of_homolysis_kcal_per_mol": 91.9}
{"bond": "C-F", "radicals_formed": "[CH2]CCN(C)C + [F]", "enthalpy_of_homolysis_kcal_per_mol": 113.3}
{"bond": "C-H", "radicals_formed": "[CH2]N(C)CCCF + [H]", "enthalpy_of_homolysis_kcal_per_mol": 92.3}
{"bond": "C-H", "radicals_formed": "CN(C)[CH]CCF + [H]", "enthalpy_of_homolysis_kcal_per_mol": 92.2}
{"bond": "C-H", "radicals_formed": "CN(C)C[CH]CF + [H]", "enthalpy_of_homolysis_kcal_per_mol": 100.1}
{"bond": "C-H", "radicals_formed": "CN(C)CC[CH]F + [H]", "enthalpy_of_homolysis_kcal_per_mol": 99.7}

CN(C)CCCN:

{"bond": "C-N", "radicals_formed": "[CH3] + C[N]CCCN", "enthalpy_of_homolysis_kcal_per_mol": 78.4}
{"bond": "C-N", "radicals_formed": "C[N]C + [CH2]CCN", "enthalpy_of_homolysis_kcal_per_mol": 80.2}
{"bond": "C-C", "radicals_formed": "[CH2]N(C)C + [CH2]CN", "enthalpy_of_homolysis_kcal_per_mol": 82.1}
{"bond": "C-C", "radicals_formed": "[CH2]CN(C)C + [CH2]N", "enthalpy_of_homolysis_kcal_per_mol": 82.7}
{"bond": "C-N", "radicals_formed": "[CH2]CCN(C)C + [NH2]", "enthalpy_of_homolysis_kcal_per_mol": 86.4}
{"bond": "C-H", "radicals_formed": "[CH2]N(C)CCCN + [H]", "enthalpy_of_homolysis_kcal_per_mol": 92.9}
{"bond": "C-H", "radicals_formed": "CN(C)[CH]CCN + [H]", "enthalpy_of_homolysis_kcal_per_mol": 92.8}
{"bond": "C-H", "radicals_formed": "CN(C)C[CH]CN + [H]", "enthalpy_of_homolysis_kcal_per_mol": 100.0}
{"bond": "C-H", "radicals_formed": "CN(C)CC[CH]N + [H]", "enthalpy_of_homolysis_kcal_per_mol": 93.0}
{"bond": "N-H", "radicals_formed": "CN(C)CCC[NH] + [H]", "enthalpy_of_homolysis_kcal_per_mol": 99.9}

CN(C)CCCO:

{"bond": "C-N", "radicals_formed": "[CH3] + C[N]CCCO", "enthalpy_of_homolysis_kcal_per_mol": 78.9}
{"bond": "C-N", "radicals_formed": "C[N]C + [CH2]CCO", "enthalpy_of_homolysis_kcal_per_mol": 82.7}
{"bond": "C-C", "radicals_formed": "[CH2]N(C)C + [CH2]CO", "enthalpy_of_homolysis_kcal_per_mol": 84.5}
{"bond": "C-C", "radicals_formed": "[CH2]CN(C)C + [CH2]O", "enthalpy_of_homolysis_kcal_per_mol": 89.5}
{"bond": "C-O", "radicals_formed": "[CH2]CCN(C)C + [OH]", "enthalpy_of_homolysis_kcal_per_mol": 97.4}
{"bond": "C-H", "radicals_formed": "[CH2]N(C)CCCO + [H]", "enthalpy_of_homolysis_kcal_per_mol": 94.0}
{"bond": "C-H", "radicals_formed": "CN(C)[CH]CCO + [H]", "enthalpy_of_homolysis_kcal_per_mol": 93.2}
{"bond": "C-H", "radicals_formed": "CN(C)C[CH]CO + [H]", "enthalpy_of_homolysis_kcal_per_mol": 99.9}
{"bond": "C-H", "radicals_formed": "CN(C)CC[CH]O + [H]", "enthalpy_of_homolysis_kcal_per_mol": 93.1}
{"bond": "O-H", "radicals_formed": "CN(C)CCC[O] + [H]", "enthalpy_of_homolysis_kcal_per_mol": 107.5}

CN(C)CCN(C)C:

{"bond": "C-N", "radicals_formed": "[CH3] + C[N]CCN(C)C", "enthalpy_of_homolysis_kcal_per_mol": 77.7}
{"bond": "C-N", "radicals_formed": "C[N]C + [CH2]CN(C)C", "enthalpy_of_homolysis_kcal_per_mol": 78.1}
{"bond": "C-C", "radicals_formed": "[CH2]N(C)C + [CH2]N(C)C", "enthalpy_of_homolysis_kcal_per_mol": 71.8}
{"bond": "C-H", "radicals_formed": "[CH2]N(C)CCN(C)C + [H]", "enthalpy_of_homolysis_kcal_per_mol": 91.9}
{"bond": "C-H", "radicals_formed": "CN(C)[CH]CN(C)C + [H]", "enthalpy_of_homolysis_kcal_per_mol": 89.9}